Effects of one substituent (calculated, isolated molecules, 298.15 K, ±0.5 kcal/mol)

Bond dissociation enthalpy:

substituent	molecule	product	bond dissociation enthalpy (kcal/mol)
vinyl	C=CCC(C)COC(C)=O	[CH2]C=C + C[CH]COC(C)=O	74.3
phenyl	CC(=O)OCC(C)Cc1ccccc1	C[CH]COC(C)=O + [CH2]c1ccccc1	77.3
ethynyl	C#CCC(C)COC(C)=O	C#C[CH2] + C[CH]COC(C)=O	78.6
methylthio	CSCC(C)COC(C)=O	[CH2]SC + C[CH]COC(C)=O	81.2
dimethylamino	CC(=O)OCC(C)CN(C)C	C[CH]COC(C)=O + [CH2]N(C)C	81.3
formyl	CC(=O)OCC(C)CC=O	C[CH]COC(C)=O + [CH2]C=O	82.3
amino	CC(=O)OCC(C)CN	C[CH]COC(C)=O + [CH2]N	82.9
mercapto	CC(=O)OCC(C)CS	C[CH]COC(C)=O + [CH2]S	83.1
cyano	CC(=O)OCC(C)CC#N	C[CH]COC(C)=O + [CH2]C#N	83.2
acetamido	CC(=O)NCC(C)COC(C)=O	[CH2]NC(C)=O + C[CH]COC(C)=O	83.7
acetyl	CC(=O)CC(C)COC(C)=O	[CH2]C(C)=O + C[CH]COC(C)=O	84.5
carboxy	CC(=O)OCC(C)CC(=O)O	C[CH]COC(C)=O + [CH2]C(=O)O	85.7
cyclopropyl	CC(=O)OCC(C)CC1CC1	C[CH]COC(C)=O + [CH2]C1CC1	86.1
methoxy	COCC(C)COC(C)=O	[CH2]OC + C[CH]COC(C)=O	86.3
methoxycarbonyl	COC(=O)CC(C)COC(C)=O	[CH2]C(=O)OC + C[CH]COC(C)=O	86.4
tert-butyl	CC(=O)OCC(C)CC(C)(C)C	C[CH]COC(C)=O + [CH2]C(C)(C)C	87.3
methyl	CCC(C)COC(C)=O	[CH2]C + C[CH]COC(C)=O	87.6
carbamoyl	CC(=O)OCC(C)CC(N)=O	C[CH]COC(C)=O + [CH2]C(N)=O	87.8
ethyl	CCCC(C)COC(C)=O	[CH2]CC + C[CH]COC(C)=O	87.8
isopropyl	CC(=O)OCC(C)CC(C)C	C[CH]COC(C)=O + [CH2]C(C)C	88.2
aminomethyl	CC(=O)OCC(C)CCN	C[CH]COC(C)=O + [CH2]CN	88.2
chloro	CC(=O)OCC(C)CCl	C[CH]COC(C)=O + [CH2]Cl	88.3
hydroxy	CC(=O)OCC(C)CO	C[CH]COC(C)=O + [CH2]O	88.9
benzyl	CC(=O)OCC(C)CCc1ccccc1	C[CH]COC(C)=O + [CH2]Cc1ccccc1	89.2
H	CC(=O)OCC(C)C	C[CH]COC(C)=O + [CH3]	89.2
bromo	CC(=O)OCC(C)CBr	C[CH]COC(C)=O + [CH2]Br	89.6
hydroxymethyl	CC(=O)OCC(C)CCO	C[CH]COC(C)=O + [CH2]CO	90.0
acetoxy	CC(=O)OCC(C)COC(C)=O	[CH2]OC(C)=O + C[CH]COC(C)=O	90.3
nitro	CC(=O)OCC(C)C[N+](=O)[O-]	C[CH]COC(C)=O + [CH2][N+](=O)[O-]	90.6
fluoro	CC(=O)OCC(C)CF	C[CH]COC(C)=O + [CH2]F	91.4
trifluoromethyl	CC(=O)OCC(C)CC(F)(F)F	C[CH]COC(C)=O + [CH2]C(F)(F)F	91.4
methylsulfonyl	CC(=O)OCC(C)CS(C)(=O)=O	C[CH]COC(C)=O + [CH2]S(C)(=O)=O	92.2

Deprotonation enthalpy:

substituent	molecule	product	deprotonation enthalpy (kcal/mol)
carboxy	COC(=O)COC(=O)C(O)C(=O)O	COC(=O)COC(=O)[C-](O)C(=O)O	333.1
nitro	COC(=O)COC(=O)C(O)[N+](=O)[O-]	COC(=O)COC(=O)[C-](O)[N+](=O)[O-]	334.6
formyl	COC(=O)COC(=O)C(O)C=O	COC(=O)COC(=O)[C-](O)C=O	335.5
cyano	COC(=O)COC(=O)C(O)C#N	COC(=O)COC(=O)[C-](O)C#N	338.2
carbamoyl	COC(=O)COC(=O)C(O)C(N)=O	COC(=O)COC(=O)[C-](O)C(N)=O	343.8
methylsulfonyl	COC(=O)COC(=O)C(O)S(C)(=O)=O	COC(=O)COC(=O)[C-](O)S(C)(=O)=O	345.0
methoxycarbonyl	COC(=O)COC(=O)C(O)C(=O)OC	COC(=O)COC(=O)[C-](O)C(=O)OC	345.3
ethynyl	C#CC(O)C(=O)OCC(=O)OC	C#C[C-](O)C(=O)OCC(=O)OC	348.9
vinyl	C=CC(O)C(=O)OCC(=O)OC	C=C[C-](O)C(=O)OCC(=O)OC	349.2
trifluoromethyl	COC(=O)COC(=O)C(O)C(F)(F)F	COC(=O)COC(=O)[C-](O)C(F)(F)F	349.9
phenyl	COC(=O)COC(=O)C(O)c1ccccc1	COC(=O)COC(=O)[C-](O)c1ccccc1	350.7
acetamido	COC(=O)COC(=O)C(O)NC(C)=O	COC(=O)COC(=O)[C-](O)NC(C)=O	355.7
methylthio	COC(=O)COC(=O)C(O)SC	COC(=O)COC(=O)[C-](O)SC	358.1
mercapto	COC(=O)COC(=O)C(O)S	COC(=O)COC(=O)[C-](O)S	359.5
hydroxymethyl	COC(=O)COC(=O)C(O)CO	COC(=O)COC(=O)[C-](O)CO	360.2
aminomethyl	COC(=O)COC(=O)C(O)CN	COC(=O)COC(=O)[C-](O)CN	361.9
bromo	COC(=O)COC(=O)C(O)Br	COC(=O)COC(=O)[C-](O)Br	362.0
benzyl	COC(=O)COC(=O)C(O)Cc1ccccc1	COC(=O)COC(=O)[C-](O)Cc1ccccc1	362.2
cyclopropyl	COC(=O)COC(=O)C(O)C1CC1	COC(=O)COC(=O)[C-](O)C1CC1	364.1
H	COC(=O)COC(=O)CO	COC(=O)COC(=O)[CH-]O	365.4
ethyl	CCC(O)C(=O)OCC(=O)OC	CC[C-](O)C(=O)OCC(=O)OC	365.5
methyl	COC(=O)COC(=O)C(C)O	COC(=O)COC(=O)[C-](C)O	365.8
chloro	COC(=O)COC(=O)C(O)Cl	COC(=O)COC(=O)[C-](O)Cl	365.9
acetoxy	COC(=O)COC(=O)C(O)OC(C)=O	COC(=O)COC(=O)[C-](O)OC(C)=O	365.9
dimethylamino	COC(=O)COC(=O)C(O)N(C)C	COC(=O)COC(=O)[C-](O)N(C)C	366.9
isopropyl	COC(=O)COC(=O)C(O)C(C)C	COC(=O)COC(=O)[C-](O)C(C)C	367.1
tert-butyl	COC(=O)COC(=O)C(O)C(C)(C)C	COC(=O)COC(=O)[C-](O)C(C)(C)C	367.8
amino	COC(=O)COC(=O)C(N)O	COC(=O)COC(=O)[C-](N)O	367.9
hydroxy	COC(=O)COC(=O)C(O)O	COC(=O)COC(=O)[C-](O)O	370.3
fluoro	COC(=O)COC(=O)C(O)F	COC(=O)COC(=O)[C-](O)F	371.0
methoxy	COC(=O)COC(=O)C(O)OC	COC(=O)COC(=O)[C-](O)OC	373.1

Proton affinity:

substituent	molecule	product	proton affinity (kcal/mol)
nitro	O=C(O)c1ncc([N+](=O)[O-])cn1	O=C(O)c1ncc([N+](=O)[O-])c[nH+]1	200.6
cyano	N#Cc1cnc(C(=O)O)nc1	N#Cc1cnc(C(=O)O)[nH+]c1	201.1
trifluoromethyl	O=C(O)c1ncc(C(F)(F)F)cn1	O=C(O)c1ncc(C(F)(F)F)c[nH+]1	204.8
methylsulfonyl	CS(=O)(=O)c1cnc(C(=O)O)nc1	CS(=O)(=O)c1cnc(C(=O)O)[nH+]c1	206.4
fluoro	O=C(O)c1ncc(F)cn1	O=C(O)c1ncc(F)c[nH+]1	206.5
formyl	O=Cc1cnc(C(=O)O)nc1	O=Cc1cnc(C(=O)O)[nH+]c1	207.7
chloro	O=C(O)c1ncc(Cl)cn1	O=C(O)c1ncc(Cl)c[nH+]1	208.0
bromo	O=C(O)c1ncc(Br)cn1	O=C(O)c1ncc(Br)c[nH+]1	208.8
carboxy	O=C(O)c1cnc(C(=O)O)nc1	O=C(O)c1cnc(C(=O)O)[nH+]c1	209.2
acetyl	CC(=O)c1cnc(C(=O)O)nc1	CC(=O)c1cnc(C(=O)O)[nH+]c1	211.1
carbamoyl	NC(=O)c1cnc(C(=O)O)nc1	NC(=O)c1cnc(C(=O)O)[nH+]c1	211.4
ethynyl	C#Cc1cnc(C(=O)O)nc1	C#Cc1cnc(C(=O)O)[nH+]c1	211.5
methoxycarbonyl	COC(=O)c1cnc(C(=O)O)nc1	COC(=O)c1cnc(C(=O)O)[nH+]c1	211.8
H	O=C(O)c1ncccn1	O=C(O)c1nccc[nH+]1	212.1
mercapto	O=C(O)c1ncc(S)cn1	O=C(O)c1ncc(S)c[nH+]1	212.6
hydroxy	O=C(O)c1ncc(O)cn1	O=C(O)c1ncc(O)c[nH+]1	213.0
acetoxy	CC(=O)Oc1cnc(C(=O)O)nc1	CC(=O)Oc1cnc(C(=O)O)[nH+]c1	214.7
vinyl	C=Cc1cnc(C(=O)O)nc1	C=Cc1cnc(C(=O)O)[nH+]c1	215.1
methyl	Cc1cnc(C(=O)O)nc1	Cc1cnc(C(=O)O)[nH+]c1	215.5
methoxy	COc1cnc(C(=O)O)nc1	COc1cnc(C(=O)O)[nH+]c1	216.2
methylthio	CSc1cnc(C(=O)O)nc1	CSc1cnc(C(=O)O)[nH+]c1	216.2
ethyl	CCc1cnc(C(=O)O)nc1	CCc1cnc(C(=O)O)[nH+]c1	216.5
isopropyl	CC(C)c1cnc(C(=O)O)nc1	CC(C)c1cnc(C(=O)O)[nH+]c1	217.4
phenyl	O=C(O)c1ncc(-c2ccccc2)cn1	O=C(O)c1ncc(-c2ccccc2)c[nH+]1	217.6
hydroxymethyl	O=C(O)c1ncc(CO)cn1	O=C(O)c1ncc(CO)c[nH+]1	217.6
cyclopropyl	O=C(O)c1ncc(C2CC2)cn1	O=C(O)c1ncc(C2CC2)c[nH+]1	217.9
acetamido	CC(=O)Nc1cnc(C(=O)O)nc1	CC(=O)Nc1cnc(C(=O)O)[nH+]c1	218.7
amino	Nc1cnc(C(=O)O)nc1	Nc1cnc(C(=O)O)[nH+]c1	218.7
tert-butyl	CC(C)(C)c1cnc(C(=O)O)nc1	CC(C)(C)c1cnc(C(=O)O)[nH+]c1	218.7
aminomethyl	NCc1cnc(C(=O)O)nc1	NCc1cnc(C(=O)O)[nH+]c1	218.9
benzyl	O=C(O)c1ncc(Cc2ccccc2)cn1	O=C(O)c1ncc(Cc2ccccc2)c[nH+]1	219.1
dimethylamino	CN(C)c1cnc(C(=O)O)nc1	CN(C)c1cnc(C(=O)O)[nH+]c1	224.0